Deprotonation enthalpy by substituent (computed, isolated molecules, 298.15 K, from a machine-learned potential, ±2 kJ/mol)

substituent: molecule, product, deprotonation enthalpy (kJ/mol)
nitro: CSN1CC([N+](=O)[O-])CC1=O, CSN1C[C-]([N+](=O)[O-])CC1=O, 1431
formyl: CSN1CC(C=O)CC1=O, CSN1C[C-](C=O)CC1=O, 1471
acetyl: CSN1CC(C(C)=O)CC1=O, CSN1C[C-](C(C)=O)CC1=O, 1482
methylsulfonyl: CSN1CC(S(C)(=O)=O)CC1=O, CSN1C[C-](S(C)(=O)=O)CC1=O, 1490
cyano: CSN1CC(C#N)CC1=O, CSN1C[C-](C#N)CC1=O, 1511